Molecules in contact, computed (isolated molecules, best geometry found, against the relaxed molecules far apart, ±0.004 eV)

pair                    interaction energy (eV)  closest contact
Fn1cccc1 with c1ccccc1  -0.136                   C···H 3.02 Å
c1ccsc1 with C1=CCC=C1  -0.155                   H···H 2.67 Å
C[NH3+] with N#N        -0.221                   H···N 2.07 Å
Cl with COC=O           -0.261                   H···O 1.91 Å
N=CCBr with O           -0.312                   N···H 1.98 Å
C=NO with c1cnc[nH]1    -0.436                   H···N 1.82 Å
c1cc[nH+]cc1 with OCCO  -0.991                   H···O 1.85 Å
[F-] with COC=O         -1.066                   F···H 1.77 Å

22
Fn1cccc1 and c1ccccc1, interaction energy -0.136 eV
F 0.79 1.49 -1.54
N 0.33 1.94 -0.35
C -0.96 2.32 -0.15
C -1.04 2.62 1.19
C 0.23 2.37 1.78
C 1.08 1.93 0.79
H -1.66 2.35 -0.96
H -1.92 2.98 1.69
H 0.50 2.52 2.81
H 2.10 1.63 0.77
C 1.30 -2.40 -0.28
C 0.64 -2.65 -1.48
C -0.62 -2.09 -1.70
C -1.21 -1.30 -0.73
C -0.55 -1.05 0.47
C 0.71 -1.60 0.69
H 2.28 -2.83 -0.10
H 1.10 -3.27 -2.23
H -1.14 -2.29 -2.63
H -2.19 -0.86 -0.90
H -1.00 -0.41 1.22
H 1.22 -1.41 1.62

20
c1ccsc1 and C1=CCC=C1, interaction energy -0.155 eV
C 0.71 -2.04 1.59
C 1.35 -3.19 1.03
C 1.37 -3.16 -0.33
S 0.61 -1.75 -0.94
C 0.26 -1.18 0.63
H 0.59 -1.87 2.65
H 1.77 -3.99 1.62
H 1.78 -3.89 -1.00
H -0.26 -0.24 0.76
C -1.79 1.96 0.23
C -0.58 2.49 0.49
C 0.33 2.24 -0.67
C -0.54 1.48 -1.63
C -1.77 1.33 -1.09
H -2.65 1.98 0.89
H -0.29 3.03 1.38
H 1.21 1.66 -0.38
H 0.70 3.18 -1.11
H -0.21 1.13 -2.59
H -2.60 0.82 -1.54

10
C[NH3+] and N#N, interaction energy -0.221 eV
C -0.77 0.29 -1.01
N -0.43 -0.67 0.09
H -1.61 -0.11 -1.57
H 0.09 0.39 -1.65
H -1.03 1.24 -0.56
H -1.22 -0.80 0.72
H 0.36 -0.33 0.64
H -0.19 -1.59 -0.29
N 2.84 1.03 2.07
N 1.97 0.57 1.57